Computed vibrations of CC(=O)N[C@H]1CC[C@@H](S(N)(=O)=O)[C@@H](C(F)(F)F)C1, C9H15F3N2O3S (isolated molecules, harmonic):

Harmonic vibrations (cm^-1): 35, 44, 48, 60, 70, 89, 123, 137, 154, 189, 223, 233, 242, 266, 296, 310, 320, 346, 371, 405, 413, 445, 464, 481, 491, 519, 526, 560, 586, 593, 630, 650, 669, 711, 758, 809, 861, 901, 916, 937, 951, 962, 1000, 1014, 1060, 1069, 1089, 1106, 1118, 1136, 1155, 1168, 1181, 1187, 1221, 1240, 1262, 1272, 1301, 1315, 1320, 1343, 1345, 1375, 1385, 1398, 1404, 1406, 1418, 1430, 1480, 1494, 1495, 1497, 1510, 1547, 1586, 1743, 3030, 3037, 3043, 3053, 3057, 3077, 3091, 3097, 3124, 3135, 3144, 3146, 3548, 3643, 3667
Zero-point energy: 162.6 kcal/mol
Entropy at 298.15 K (vibrations below 60 cm^-1 counted as 60): 576.5 J/(mol K)
Rotational constants (GHz): 0.562, 0.266, 0.212